# Computed reaction energies (gas phase, 298.15 K, machine-learned potential, ±0.03 eV)

| reaction | type | reaction enthalpy (eV) | ΔG (eV) | log10 K |
| --- | --- | --- | --- | --- |
| CCc1ccc(F)s1 + C (methane) = CC (ethane) + Cc1ccc(F)s1 | exchange of groups with methane | 0.116 | 0.076 | -1.3 |
| CCc1ccc(F)s1 + ClCl (chlorine) = CCc1sc(F)cc1Cl + Cl (hydrogen chloride) | chlorination of the aromatic ring | -1.223 | -1.202 | 20.3 |
| CCc1ccc(F)s1 + O[N+](=O)[O-] (nitric acid) = CCc1cc([N+](=O)[O-])c(F)s1 + O (water) | nitration of the aromatic ring with nitric acid | -1.086 | -1.027 | 17.4 |
| CCc1ccc(F)s1 + O[N+](=O)[O-] (nitric acid) = CCc1sc(F)cc1[N+](=O)[O-] + O (water) | nitration of the aromatic ring with nitric acid | -1.242 | -1.162 | 19.6 |
| CCc1ccc(F)s1 + ClCl (chlorine) = CCc1cc(Cl)c(F)s1 + Cl (hydrogen chloride) | chlorination of the aromatic ring | -1.117 | -1.096 | 18.5 |
| CCc1ccc(F)s1 + ClCl (chlorine) = Fc1ccc(CCCl)s1 + Cl (hydrogen chloride) | chlorination of a saturated carbon | -1.226 | -1.212 | 20.5 |
| CCc1ccc(F)s1 + ClCl (chlorine) = CC(Cl)c1ccc(F)s1 + Cl (hydrogen chloride) | chlorination of a saturated carbon | -1.284 | -1.248 | 21.1 |
| CN(C)c1ccc(F)s1 + ClCl (chlorine) = CN(C)c1sc(F)cc1Cl + Cl (hydrogen chloride) | chlorination of the aromatic ring | -1.175 | -1.158 | 19.6 |
| CN(C)c1ccc(F)s1 + O[N+](=O)[O-] (nitric acid) = CN(C)c1sc(F)cc1[N+](=O)[O-] + O (water) | nitration of the aromatic ring with nitric acid | -1.172 | -1.104 | 18.7 |
| CN(C)c1ccc(F)s1 + O[N+](=O)[O-] (nitric acid) = CN(C)c1cc([N+](=O)[O-])c(F)s1 + O (water) | nitration of the aromatic ring with nitric acid | -1.118 | -1.063 | 18.0 |
| CN(C)c1ccc(F)s1 + ClCl (chlorine) = CN(C)c1cc(Cl)c(F)s1 + Cl (hydrogen chloride) | chlorination of the aromatic ring | -1.141 | -1.126 | 19.0 |
| CN(C)c1ccc(F)s1 + ClCl (chlorine) = CN(CCl)c1ccc(F)s1 + Cl (hydrogen chloride) | chlorination of a saturated carbon | -1.409 | -1.378 | 23.3 |
| CN(C)c1ccc(S)s1 + ClCl (chlorine) = CN(C)c1sc(S)cc1Cl + Cl (hydrogen chloride) | chlorination of the aromatic ring | -1.158 | -1.130 | 19.1 |
| CN(C)c1ccc(S)s1 + O[N+](=O)[O-] (nitric acid) = CN(C)c1sc(S)cc1[N+](=O)[O-] + O (water) | nitration of the aromatic ring with nitric acid | -1.170 | -1.104 | 18.7 |
| CN(C)c1ccc(S)s1 + ClCl (chlorine) = CN(CCl)c1ccc(S)s1 + Cl (hydrogen chloride) | chlorination of a saturated carbon | -1.399 | -1.362 | 23.0 |
| CN(C)c1ccc(S)s1 + ClCl (chlorine) = CN(C)c1cc(Cl)c(S)s1 + Cl (hydrogen chloride) | chlorination of the aromatic ring | -1.223 | -1.205 | 20.4 |
| CN(C)c1ccc(S)s1 + O[N+](=O)[O-] (nitric acid) = CN(C)c1cc([N+](=O)[O-])c(S)s1 + O (water) | nitration of the aromatic ring with nitric acid | -1.247 | -1.168 | 19.7 |
| COc1ccc(C#N)s1 + C (methane) = C#N (hydrogen cyanide) + COc1ccc(C)s1 | exchange of groups with methane | 0.369 | 0.335 | -5.7 |
| COc1ccc(C#N)s1 + O[N+](=O)[O-] (nitric acid) = COc1sc(C#N)cc1[N+](=O)[O-] + O (water) | nitration of the aromatic ring with nitric acid | -1.036 | -0.981 | 16.6 |
| COc1ccc(C#N)s1 + O[N+](=O)[O-] (nitric acid) = COc1cc([N+](=O)[O-])c(C#N)s1 + O (water) | nitration of the aromatic ring with nitric acid | -1.047 | -0.990 | 16.7 |
| COc1ccc(C#N)s1 + O (water) = COc1ccc(C(N)=O)s1 | addition of water to the C≡N bond | -0.824 | -0.340 | 5.7 |
| COc1ccc(C#N)s1 + ClCl (chlorine) = COc1sc(C#N)cc1Cl + Cl (hydrogen chloride) | chlorination of the aromatic ring | -1.091 | -1.085 | 18.3 |
| COc1ccc(C#N)s1 + ClCl (chlorine) = N#Cc1ccc(OCCl)s1 + Cl (hydrogen chloride) | chlorination of a saturated carbon | -1.235 | -1.203 | 20.3 |
| COc1ccc(C#N)s1 + ClCl (chlorine) = COc1cc(Cl)c(C#N)s1 + Cl (hydrogen chloride) | chlorination of the aromatic ring | -1.159 | -1.141 | 19.3 |
| COc1ccc(C)s1 + ClCl (chlorine) = Cc1ccc(OCCl)s1 + Cl (hydrogen chloride) | chlorination of a saturated carbon | -1.280 | -1.250 | 21.1 |
| COc1ccc(C)s1 + ClCl (chlorine) = COc1ccc(CCl)s1 + Cl (hydrogen chloride) | chlorination of a saturated carbon | -1.174 | -1.150 | 19.4 |
| COc1ccc(C)s1 + O[N+](=O)[O-] (nitric acid) = COc1sc(C)cc1[N+](=O)[O-] + O (water) | nitration of the aromatic ring with nitric acid | -1.175 | -1.122 | 19.0 |
| COc1ccc(C)s1 + ClCl (chlorine) = COc1sc(C)cc1Cl + Cl (hydrogen chloride) | chlorination of the aromatic ring | -1.136 | -1.135 | 19.2 |
| COc1ccc(C)s1 + O[N+](=O)[O-] (nitric acid) = COc1cc([N+](=O)[O-])c(C)s1 + O (water) | nitration of the aromatic ring with nitric acid | -1.321 | -1.250 | 21.1 |
| COc1ccc(F)s1 + ClCl (chlorine) = Fc1ccc(OCCl)s1 + Cl (hydrogen chloride) | chlorination of a saturated carbon | -1.264 | -1.233 | 20.8 |
| COc1ccc(F)s1 + O[N+](=O)[O-] (nitric acid) = COc1cc([N+](=O)[O-])c(F)s1 + O (water) | nitration of the aromatic ring with nitric acid | -1.096 | -1.040 | 17.6 |
| COc1ccc(F)s1 + O[N+](=O)[O-] (nitric acid) = COc1sc(F)cc1[N+](=O)[O-] + O (water) | nitration of the aromatic ring with nitric acid | -1.095 | -1.045 | 17.7 |
| COc1ccc(F)s1 + ClCl (chlorine) = COc1cc(Cl)c(F)s1 + Cl (hydrogen chloride) | chlorination of the aromatic ring | -1.125 | -1.110 | 18.8 |
| COc1ccc(F)s1 + ClCl (chlorine) = COc1sc(F)cc1Cl + Cl (hydrogen chloride) | chlorination of the aromatic ring | -1.085 | -1.085 | 18.3 |
| COc1ccc(O)s1 + ClCl (chlorine) = COc1sc(O)cc1Cl + Cl (hydrogen chloride) | chlorination of the aromatic ring | -1.110 | -1.113 | 18.8 |
| COc1ccc(O)s1 + ClCl (chlorine) = Oc1ccc(OCCl)s1 + Cl (hydrogen chloride) | chlorination of a saturated carbon | -1.281 | -1.248 | 21.1 |
| COc1ccc(O)s1 + O[N+](=O)[O-] (nitric acid) = COc1cc([N+](=O)[O-])c(O)s1 + O (water) | nitration of the aromatic ring with nitric acid | -1.612 | -1.506 | 25.5 |
| COc1ccc(O)s1 + ClCl (chlorine) = COc1cc(Cl)c(O)s1 + Cl (hydrogen chloride) | chlorination of the aromatic ring | -1.270 | -1.241 | 21.0 |
| COc1ccc(O)s1 + O[N+](=O)[O-] (nitric acid) = COc1sc(O)cc1[N+](=O)[O-] + O (water) | nitration of the aromatic ring with nitric acid | -1.164 | -1.102 | 18.6 |
| COc1ccc(OC)s1 + ClCl (chlorine) = COc1cc(Cl)c(OC)s1 + Cl (hydrogen chloride) | chlorination of the aromatic ring | -1.121 | -1.138 | 19.2 |
| COc1ccc(OC)s1 + ClCl (chlorine) = COc1ccc(OCCl)s1 + Cl (hydrogen chloride) | chlorination of a saturated carbon | -1.284 | -1.270 | 21.5 |
| COc1ccc(OC)s1 + O[N+](=O)[O-] (nitric acid) = COc1cc([N+](=O)[O-])c(OC)s1 + O (water) | nitration of the aromatic ring with nitric acid | -1.180 | -1.142 | 19.3 |
| COc1ccc(S)s1 + O[N+](=O)[O-] (nitric acid) = COc1sc(S)cc1[N+](=O)[O-] + O (water) | nitration of the aromatic ring with nitric acid | -1.124 | -1.071 | 18.1 |
| COc1ccc(S)s1 + ClCl (chlorine) = COc1sc(S)cc1Cl + Cl (hydrogen chloride) | chlorination of the aromatic ring | -1.126 | -1.122 | 19.0 |
| COc1ccc(S)s1 + ClCl (chlorine) = COc1cc(Cl)c(S)s1 + Cl (hydrogen chloride) | chlorination of the aromatic ring | -1.201 | -1.188 | 20.1 |
| COc1ccc(S)s1 + ClCl (chlorine) = Sc1ccc(OCCl)s1 + Cl (hydrogen chloride) | chlorination of a saturated carbon | -1.263 | -1.232 | 20.8 |
| COc1ccc(S)s1 + O[N+](=O)[O-] (nitric acid) = COc1cc([N+](=O)[O-])c(S)s1 + O (water) | nitration of the aromatic ring with nitric acid | -1.237 | -1.166 | 19.7 |
| COc1ccc(SC)s1 + O[N+](=O)[O-] (nitric acid) = COc1sc(SC)cc1[N+](=O)[O-] + O (water) | nitration of the aromatic ring with nitric acid | -1.139 | -1.080 | 18.3 |
| COc1ccc(SC)s1 + OO (hydrogen peroxide) = COc1ccc(S(C)=O)s1 + O (water) | oxidation of the sulfur atom with hydrogen peroxide | -2.121 | -2.049 | 34.6 |
| COc1ccc(SC)s1 + ClCl (chlorine) = CSc1ccc(OCCl)s1 + Cl (hydrogen chloride) | chlorination of a saturated carbon | -1.268 | -1.232 | 20.8 |
| COc1ccc(SC)s1 + O[N+](=O)[O-] (nitric acid) = COc1cc([N+](=O)[O-])c(SC)s1 + O (water) | nitration of the aromatic ring with nitric acid | -1.185 | -1.102 | 18.6 |
| COc1ccc(SC)s1 + ClCl (chlorine) = COc1ccc(SCCl)s1 + Cl (hydrogen chloride) | chlorination of a saturated carbon | -1.187 | -1.145 | 19.4 |
| COc1ccc(SC)s1 + ClCl (chlorine) = COc1cc(Cl)c(SC)s1 + Cl (hydrogen chloride) | chlorination of the aromatic ring | -1.224 | -1.199 | 20.3 |
| COc1ccc(SC)s1 + ClCl (chlorine) = COc1sc(SC)cc1Cl + Cl (hydrogen chloride) | chlorination of the aromatic ring | -1.136 | -1.128 | 19.1 |
| CSc1ccc(N)s1 + OO (hydrogen peroxide) = CS(=O)c1ccc(N)s1 + O (water) | oxidation of the sulfur atom with hydrogen peroxide | -2.146 | -2.075 | 35.1 |
| CSc1ccc(N)s1 + O[N+](=O)[O-] (nitric acid) = CSc1cc([N+](=O)[O-])c(N)s1 + O (water) | nitration of the aromatic ring with nitric acid | -1.500 | -1.418 | 24.0 |
| CSc1ccc(N)s1 + ClCl (chlorine) = CSc1cc(Cl)c(N)s1 + Cl (hydrogen chloride) | chlorination of the aromatic ring | -1.264 | -1.238 | 20.9 |
| CSc1ccc(N)s1 + ClCl (chlorine) = CSc1sc(N)cc1Cl + Cl (hydrogen chloride) | chlorination of the aromatic ring | -1.228 | -1.207 | 20.4 |
| CSc1ccc(N)s1 + ClCl (chlorine) = Nc1ccc(SCCl)s1 + Cl (hydrogen chloride) | chlorination of a saturated carbon | -1.189 | -1.153 | 19.5 |
| CSc1ccc(N)s1 + O[N+](=O)[O-] (nitric acid) = CSc1sc(N)cc1[N+](=O)[O-] + O (water) | nitration of the aromatic ring with nitric acid | -1.187 | -1.105 | 18.7 |
| Cc1ccc(C(=O)O)s1 = Cc1cccs1 (2-methylthiophene) + O=C=O (carbon dioxide) | loss of carbon dioxide | -0.170 | -0.624 | 10.6 |
| Cc1ccc(C(=O)O)s1 + CN (methylamine) = CNC(=O)c1ccc(C)s1 + O (water) | condensation of the acid with methylamine | -0.257 | -0.239 | 4.0 |
| Cc1ccc(C(=O)O)s1 + ClCl (chlorine) = Cc1sc(C(=O)O)cc1Cl + Cl (hydrogen chloride) | chlorination of the aromatic ring | -1.218 | -1.206 | 20.4 |
| Cc1ccc(C(=O)O)s1 + CO (methanol) = COC(=O)c1ccc(C)s1 + O (water) | esterification with methanol | -0.218 | -0.171 | 2.9 |
| Cc1ccc(C(=O)O)s1 + C (methane) = Cc1ccc(C)s1 + O=CO (formic acid) | exchange of groups with methane | 0.438 | 0.358 | -6.1 |
| Cc1ccc(C(=O)O)s1 + O[N+](=O)[O-] (nitric acid) = Cc1sc(C(=O)O)cc1[N+](=O)[O-] + O (water) | nitration of the aromatic ring with nitric acid | -1.225 | -1.143 | 19.3 |
| Cc1ccc(C(=O)O)s1 + ClCl (chlorine) = Cc1cc(Cl)c(C(=O)O)s1 + Cl (hydrogen chloride) | chlorination of the aromatic ring | -1.101 | -1.084 | 18.3 |
| Cc1ccc(C(=O)O)s1 + ClCl (chlorine) = O=C(O)c1ccc(CCl)s1 + Cl (hydrogen chloride) | chlorination of a saturated carbon | -1.109 | -1.075 | 18.2 |